Computed forces (±0.9 kJ/mol/Å), one bond to hydrogen stretched or pressed. Atoms in the order of the SMILES, hydrogens last

molecule                   bond    relaxed length (Å)  length (Å)  force on H, away from its neighbour (kJ/mol/Å)  energy above the relaxed shape (kJ/mol)
CC(=O)NCOCCl               C7–H15  1.088               0.958       620.2                                           35.4
C[Si](C)(C)[C@@H](CN)CC=O  C6–H21  1.096               1.317       -348.1                                          47.4
NC(=O)Cc1ccc(N)cc1         N9–H18  1.007               1.107       -321.5                                          17.9
CCN(C=O)CC(N)=O            N8–H19  1.009               1.212       -449.0                                          56.9
CC(C)(C)CCOS(=O)(=O)O      C1–H14  1.091               0.960       608.4                                           34.8
Cc1ccc(/N=C/C=C/C2CC2)cc1  C1–H15  1.088               0.958       620.3                                           35.6